# Computed isomers of C6H11NO2S (isolated molecules, 298.15 K, machine-learned potential, ±1.9 kJ/mol)

isomer                          relative enthalpy (kJ/mol)
CS[C@@H]1CCC[C@H]1[N+](=O)[O-]  30.8
O=[N+]([O-])[C@@H]1CCCC[C@H]1S  0.0